Isomers, computed (isolated molecules, 298.15 K)

**C16H27N5O (±0.3 kcal/mol)**

isomer,relative enthalpy (kcal/mol)
CC(C)(C)C(=O)[C@@H]1CC[C@@H]2CCNC[C@@H]2[C@@H]1Nc1nc[nH]n1,2.6
CC(C)(C)C(=O)[C@@H]1CC[C@H]2CCNC[C@@H]2[C@@H]1Nc1nc[nH]n1,2.3
CC(C)(C)C(=O)[C@@H]1CC[C@@H]2CCNC[C@H]2[C@H]1Nc1nc[nH]n1,1.8
CC(C)(C)C(=O)[C@@H]1CC[C@H]2CCNC[C@@H]2[C@H]1Nc1nc[nH]n1,0.0

**C6H12F2N2OS2 (±0.2 kcal/mol)**

isomer,relative enthalpy (kcal/mol)
OCN[C@@H]1NC[C@](S)(C(F)F)CS1,2.8
OCN[C@@H]1NC[C@@](S)(C(F)F)CS1,0.0

**C12H18OSSi (±0.7 kcal/mol)**

isomer,relative enthalpy (kcal/mol)
C=C[C@@H](S/C=C\c1ccco1)[Si](C)(C)C,24.8
C=C(CO/C=C\c1cccs1)[Si](C)(C)C,23.2
COc1ccc(C(=S)C[Si](C)(C)C)cc1,0.0

**C11H13FO (±0.6 kcal/mol)**

isomer,relative enthalpy (kcal/mol)
COC/C=C/Cc1ccc(F)cc1,11.8
CC/C=C/OCc1ccc(F)cc1,7.2
Cc1ccc(/C=C/OCCF)cc1,5.1
O[C@@H](/C=C/Cc1ccccc1)CF,0.0

**C10H18 (±0.2 kcal/mol)**

isomer,relative enthalpy (kcal/mol)
C=C(C)[C@H]1CC[C@@H](C)CC1,1.8
C=C(C)[C@H]1CC[C@H](C)CC1,0.0

**C14H15NO (±0.3 kcal/mol)**

isomer,relative enthalpy (kcal/mol)
C=C[C@@H](C#N)C[C@H](C=C)Oc1ccccc1,0.8
C=C[C@@H](C#N)C[C@@H](C=C)Oc1ccccc1,0.0

**C15H13ClO (±0.3 kcal/mol)**

isomer,relative enthalpy (kcal/mol)
Clc1ccc([C@@H](c2ccccc2)[C@@H]2CO2)cc1,0.0
Clc1ccc([C@@H](c2ccccc2)[C@H]2CO2)cc1,0.0

**C9H16O3 (±0.2 kcal/mol)**

isomer,relative enthalpy (kcal/mol)
COC[C@@H]1CC[C@@H](CC(=O)O)C1,0.3
COC[C@@H]1CC[C@H](CC(=O)O)C1,0.0